**Effects of one substituent, calculated (gas phase, 298.15 K, machine-learned potential, ±3 kJ/mol)**

Bond dissociation enthalpy

substituent: molecule | product | bond dissociation enthalpy (kJ/mol)
dihydroxyboryl: C=CC(C=O)B(O)O | C=C[C](C=O)B(O)O + [H] | 320.4
methoxycarbonyl: C=CC(C=O)C(=O)OC | C=C[C](C=O)C(=O)OC + [H] | 324.9
bromo: C=CC(Br)C=O | C=C[C](Br)C=O + [H] | 325.8
methoxymethyl: C=CC(C=O)COC | C=C[C](C=O)COC + [H] | 333.2
H: C=CCC=O | C=C[CH]C=O + [H] | 333.6

Deprotonation enthalpy

substituent: molecule | product | deprotonation enthalpy (kJ/mol)
carboxymethyl: O=C(O)CCOC(=O)Cc1ccncc1 | O=C(O)CCOC(=O)[CH-]c1ccncc1 | 1385.8
chloro: O=C(Cc1ccncc1)OCCl | O=C([CH-]c1ccncc1)OCCl | 1400.0
hydroxy: O=C(Cc1ccncc1)OCO | O=C([CH-]c1ccncc1)OCO | 1410.2
H: COC(=O)Cc1ccncc1 | COC(=O)[CH-]c1ccncc1 | 1437.4
trimethylsilyl: C[Si](C)(C)COC(=O)Cc1ccncc1 | C[Si](C)(C)COC(=O)[CH-]c1ccncc1 | 1438.7

Hydrogenation of the C=O bond with [H][H]

substituent: molecule | product | reaction enthalpy (kJ/mol)
acetamido: CC(=O)NCC(=O)CC(N)=O | CC(=O)NCC(O)CC(N)=O | -86.1
fluoro: NC(=O)CC(=O)CF | NC(=O)CC(O)CF | -83.2
phenyl: NC(=O)CC(=O)Cc1ccccc1 | NC(=O)CC(O)Cc1ccccc1 | -72.0
4-aminophenyl: NC(=O)CC(=O)Cc1ccc(N)cc1 | NC(=O)CC(O)Cc1ccc(N)cc1 | -69.2
cyclopropyl: NC(=O)CC(=O)CC1CC1 | NC(=O)CC(O)CC1CC1 | -67.6